Calculated positions (Å), a relaxed molecule. Atoms in the order of the SMILES, hydrogens last

N#CCC[C@@H](Cl)c1cccs1

Bonds of each atom but hydrogen, with their lengths:
N1: C2 1.156
C2: N1 1.156, C3 1.462
C3: C2 1.462, C4 1.531, H12 1.089, H13 1.090
C4: C3 1.531, C5 1.525, H14 1.090, H15 1.089
C5: C4 1.525, Cl6 1.801, C7 1.488, H16 1.088
Cl6: C5 1.801
C7: C5 1.488, C8 1.367, S11 1.723
C8: C7 1.367, C9 1.422, H17 1.080
C9: C8 1.422, C10 1.365, H18 1.079
C10: C9 1.365, S11 1.713, H19 1.078
S11: C7 1.723, C10 1.713

Triple bond: N1#C2
Aromatic bonds: C7:C8, C7:S11, C8:C9, C9:C10, C10:S11

19
N#CCC[C@@H](Cl)c1cccs1
N 0.715 1.834 -2.738
C 0.672 0.740 -2.366
C 0.569 -0.629 -1.862
C -0.856 -0.965 -1.413
C -1.360 0.002 -0.347
Cl -3.027 -0.498 0.115
C -0.474 0.087 0.845
C 0.236 1.183 1.250
C 1.066 0.918 2.374
C 0.968 -0.377 2.793
S -0.130 -1.279 1.837
H 0.884 -1.314 -2.648
H 1.263 -0.735 -1.028
H -0.864 -1.978 -1.011
H -1.536 -0.937 -2.263
H -1.460 1.001 -0.767
H 0.168 2.139 0.752
H 1.697 1.653 2.849
H 1.467 -0.848 3.624